Reaction energies (calculated, gas phase, 298.15 K, ±4 kJ/mol)

| reaction | type | heat of reaction (kJ/mol) | ΔG (kJ/mol) |
| --- | --- | --- | --- |
| CSc1cccc(C(=O)NCC(C)(C)C)c1 + ClCl = CSc1cccc(C(=O)NC(Cl)C(C)(C)C)c1 + Cl | chlorination of a saturated carbon | -127 | -124 |
| CSc1cccc(C(=O)NCC(C)(C)C)c1 + O[N+](=O)[O-] = CSc1ccc([N+](=O)[O-])c(C(=O)NCC(C)(C)C)c1 + O | nitration of the aromatic ring with nitric acid | -105 | -99 |
| CSc1cccc(C(=O)NCC(C)=O)c1 + ClCl = CSc1cccc(C(=O)NC(Cl)C(C)=O)c1 + Cl | chlorination of a saturated carbon | -119 | -115 |
| CSc1cccc(C(=O)NCC(C)=O)c1 + O = CC(=O)CN + CSc1cccc(C(=O)O)c1 | hydrolysis of the C(=O)-N bond | 27 | 19 |
| CSc1cccc(C(=O)NCC(N)=O)c1 + O = CSc1cccc(C(=O)NCC(=O)O)c1 + N | hydrolysis of the C(=O)-N bond | 9 | 7 |
| CSc1cccc(C(=O)NCC(N)=O)c1 + C = CCNC(=O)c1cccc(SC)c1 + NC=O | exchange of groups with methane | 40 | 27 |
| CSc1cccc(C(=O)NCC2CC2)c1 + ClCl = CSc1cccc(C(=O)NC(Cl)C2CC2)c1 + Cl | chlorination of a saturated carbon | -129 | -126 |
| CSc1cccc(C(=O)NCC2CC2)c1 + ClCl = CSc1cc(Cl)cc(C(=O)NCC2CC2)c1 + Cl | chlorination of the aromatic ring | -122 | -120 |
| CSc1cccc(C(=O)NCC=O)c1 + O = CSc1cccc(C(=O)NCC(O)O)c1 | hydration of the carbonyl group | -36 | 15 |
| CSc1cccc(C(=O)NCC=O)c1 + NO = CSc1cccc(C(=O)NCC=NO)c1 + O | oxime formation | -47 | -39 |
| CSc1cccc(C(=O)NCF)c1 + O[N+](=O)[O-] = CSc1cc(C(=O)NCF)ccc1[N+](=O)[O-] + O | nitration of the aromatic ring with nitric acid | -106 | -102 |
| CSc1cccc(C(=O)NCF)c1 + C = CSc1cccc(C)c1 + O=CNCF | exchange of groups with methane | 33 | 18 |